Reaction enthalpies from bond strengths, calculated (isolated molecules, 298.15 K, bond dissociation enthalpies in kJ/mol, from a machine-learned potential, ±2 kJ/mol):

CC#CC[SiH2]CCO + CCl → CC#CC[SiH2]CC + OCCl: ΔH -4 kJ/mol
  broken: C-C in CC#CC[SiH2]CCO 357, C-Cl in CCl 350
  formed: C-C in CC#CC[SiH2]CC 363, C-Cl in OCCl 348

CC#CC[SiH2]N(C)C + N → CN(C)[SiH2]CN + C#CC: ΔH 73 kJ/mol
  broken: C-C in CC#CC[SiH2]N(C)C 518, N-H in N 449
  formed: C-N in CN(C)[SiH2]CN 336, C-H in C#CC 558

CC#C[SiH2]CCl + Cl → CC#C[SiH2]C(Cl)Cl + [H][H]: ΔH 79 kJ/mol
  broken: C-H in CC#C[SiH2]CCl 397, Cl-H in Cl 431
  formed: C-Cl in CC#C[SiH2]C(Cl)Cl 314, H-H in [H][H] 435